**Calculated bond strengths of OCCn1ncc(F)n1 (isolated molecules, 298.15 K, ±2 kJ/mol)**

bond	radicals formed	bond dissociation enthalpy (kJ/mol)
C-C	[CH2]O + [CH2]n1ncc(F)n1	345
C-H	OC[CH]n1ncc(F)n1 + hydrogen atom, [H]	392
C-H	O[CH]Cn1ncc(F)n1 + hydrogen atom, [H]	398
C-O	hydroxyl radical, [OH] + [CH2]Cn1ncc(F)n1	405
C-N	[CH2]CO + FC1=N[N]N=C1	410
O-H	[O]CCn1ncc(F)n1 + hydrogen atom, [H]	451
C-H	OCCn1n[c]c(F)n1 + hydrogen atom, [H]	509
C-F	OCCn1n[c]cn1 + fluorine atom, [F]	540